Bonds broken and formed, calculated (gas phase, 298.15 K, bond dissociation enthalpies in kcal/mol, ±0.6 kcal/mol)

NC(=O)c1ccc2nc(CO)[nH]c2c1 + [H][H] (hydrogen) -> Cc1nc2ccc(C(N)=O)cc2[nH]1 + O (water)
Broken: C-O in NC(=O)c1ccc2nc(CO)[nH]c2c1 82.4, H-H in [H][H] (hydrogen) 104.1
Formed: C-H in Cc1nc2ccc(C(N)=O)cc2[nH]1 90.9, O-H in O (water) 118.6
ΔH = 186.5 - 209.5 = -23.0 kcal/mol